Computed positions (Å), a relaxed molecule. Atoms in the order of the SMILES, hydrogens last

# BrC1C=COC=C1

atom x y z
Br1 1.740 0.600 2.011
C2 0.929 -0.413 0.457
C3 0.909 0.464 -0.730
C4 -0.236 0.921 -1.239
O5 -1.473 0.599 -0.772
C6 -1.511 -0.315 0.236
C7 -0.435 -0.840 0.824
H8 1.635 -1.232 0.379
H9 1.838 0.774 -1.182
H10 -0.298 1.584 -2.087
H11 -2.526 -0.575 0.491
H12 -0.574 -1.566 1.610